# Calculated tautomers (isolated molecules, 298.15 K, ±0.17 to 0.4 kcal/mol)

{"tautomer_a": "C=CC=CN", "tautomer_b": "C=CCC=N", "delta_h_a_to_b_kcal_per_mol": 3.6, "delta_g_a_to_b_kcal_per_mol": 3.2, "b_at_equilibrium": "<1"}
{"tautomer_a": "C=CC=CNC(C)=O", "tautomer_b": "C=CCC=NC(C)=O", "delta_h_a_to_b_kcal_per_mol": 11.7, "delta_g_a_to_b_kcal_per_mol": 11.4, "b_at_equilibrium": "<1"}
{"tautomer_a": "C=CC=CNC(C)=O", "tautomer_b": "C=CC=CN=C(C)O", "delta_h_a_to_b_kcal_per_mol": 11.5, "delta_g_a_to_b_kcal_per_mol": 11.7, "b_at_equilibrium": "<1"}
{"tautomer_a": "C=CC=CNC(C)=O", "tautomer_b": "C=CCC=NC(=C)O", "delta_h_a_to_b_kcal_per_mol": 26.7, "delta_g_a_to_b_kcal_per_mol": 27.3, "b_at_equilibrium": "<1"}
{"tautomer_a": "C=CC=CNC(C)=O", "tautomer_b": "C=C(O)N=CC=CC", "delta_h_a_to_b_kcal_per_mol": 19.5, "delta_g_a_to_b_kcal_per_mol": 20.2, "b_at_equilibrium": "<1"}
{"tautomer_a": "C=CCC=CC(N)=O", "tautomer_b": "C=CCC=CC(=N)O", "delta_h_a_to_b_kcal_per_mol": 10.8, "delta_g_a_to_b_kcal_per_mol": 11.6, "b_at_equilibrium": "<1"}
{"tautomer_a": "C=CCC=CCC(=O)O", "tautomer_b": "C=CCC=CC=C(O)O", "delta_h_a_to_b_kcal_per_mol": 20.5, "delta_g_a_to_b_kcal_per_mol": 20.2, "b_at_equilibrium": "<1"}
{"tautomer_a": "C=CN", "tautomer_b": "CC=N", "delta_h_a_to_b_kcal_per_mol": -2.6, "delta_g_a_to_b_kcal_per_mol": -2.7, "b_at_equilibrium": ">99"}
{"tautomer_a": "C=CS", "tautomer_b": "CC=S", "delta_h_a_to_b_kcal_per_mol": -1.2, "delta_g_a_to_b_kcal_per_mol": -1.3, "b_at_equilibrium": 89}
{"tautomer_a": "C=C[N+](=O)[O-]", "tautomer_b": "C=C=[N+]([O-])O", "delta_h_a_to_b_kcal_per_mol": 38.2, "delta_g_a_to_b_kcal_per_mol": 37.4, "b_at_equilibrium": "<1"}
{"tautomer_a": "CC#CC=CC(C)=O", "tautomer_b": "C=C(O)C=CC#CC", "delta_h_a_to_b_kcal_per_mol": 9.0, "delta_g_a_to_b_kcal_per_mol": 9.9, "b_at_equilibrium": "<1"}